Vibrations (calculated, isolated molecules, harmonic)

COC(CCF)(OC)[N+](=O)[O-], C5H10FNO4:

Vibrational wavenumbers, cm⁻¹: 29, 53, 64, 107, 146, 172, 182, 195, 224, 250, 314, 340, 353, 404, 450, 512, 576, 686, 727, 835, 863, 914, 986, 1002, 1084, 1095, 1123, 1185, 1190, 1192, 1213, 1229, 1284, 1306, 1324, 1379, 1405, 1429, 1466, 1482, 1494, 1501, 1509, 1520, 1521, 1522, 1608, 3057, 3063, 3078, 3092, 3138, 3143, 3148, 3150, 3174, 3175
Zero-point energy: 103.9 kcal/mol
Entropy at 298.15 K (vibrations below 60 cm^-1 counted as 60): 459.0 J/(mol K)
Rotational constants (GHz): 1.520, 0.850, 0.817

COC(CCF)(OC)c1ccccc1, C11H15FO2:

Vibrational wavenumbers, cm⁻¹: 46, 59, 76, 98, 118, 135, 145, 169, 177, 240, 280, 316, 317, 353, 368, 409, 414, 478, 513, 625, 640, 666, 715, 742, 789, 801, 868, 928, 942, 983, 997, 1010, 1018, 1049, 1068, 1088, 1090, 1108, 1112, 1138, 1174, 1180, 1188, 1189, 1198, 1218, 1225, 1247, 1304, 1321, 1328, 1338, 1351, 1436, 1470, 1475, 1484, 1494, 1498, 1511, 1519, 1526, 1531, 1536, 1633, 1653, 3028, 3033, 3066, 3077, 3100, 3101, 3113, 3134, 3146, 3150, 3179, 3186, 3196, 3206, 3222
Zero-point energy: 153.0 kcal/mol
Entropy at 298.15 K (vibrations below 60 cm^-1 counted as 60): 497.0 J/(mol K)
Rotational constants (GHz): 0.847, 0.553, 0.436